Distorted molecules, calculated positions (Å) and forces (eV/Å, ±0.009). Atoms in the order of the SMILES, hydrogens last

CC#C/C=C(/O)CO

Energy above the relaxed shape: 3.39 eV

| atom | x (Å) | y (Å) | z (Å) | Fx (eV/Å) | Fy (eV/Å) | Fz (eV/Å) |
| --- | --- | --- | --- | --- | --- | --- |
| C1 | 1.38 | -3.00 | 0.73 | -0.06 | 0.03 | -0.02 |
| C2 | 1.08 | -1.75 | 0.04 | -2.28 | 9.59 | -5.27 |
| C3 | 0.78 | -0.50 | -0.64 | 5.66 | -24.01 | 13.29 |
| C4 | 0.56 | 0.51 | -1.22 | -2.44 | 12.59 | -7.73 |
| C5 | -0.25 | 1.46 | -0.72 | -0.92 | 1.48 | 0.13 |
| O6 | -0.46 | 2.61 | -1.40 | -0.01 | -0.02 | 0.00 |
| C7 | -0.94 | 1.38 | 0.61 | 0.03 | -0.03 | -0.08 |
| O8 | -2.21 | 2.03 | 0.55 | 0.01 | 0.03 | -0.02 |
| H9 | 2.44 | -3.05 | 0.99 | 0.07 | -0.01 | 0.02 |
| H10 | 0.80 | -3.09 | 1.64 | -0.01 | 0.00 | 0.03 |
| H11 | 1.15 | -3.85 | 0.09 | 0.00 | -0.04 | -0.02 |
| H12 | 1.03 | 0.68 | -2.18 | -0.05 | 0.40 | -0.36 |
| H13 | -1.20 | 3.05 | -0.97 | 0.00 | 0.03 | 0.01 |
| H14 | -0.37 | 1.93 | 1.35 | 0.01 | -0.02 | 0.02 |
| H15 | -1.02 | 0.35 | 0.93 | 0.00 | -0.02 | 0.01 |
| H16 | -2.82 | 1.45 | 0.09 | 0.00 | 0.00 | 0.00 |

C=C(C)/C=C/C=C\C=C/C(F)F

Energy above the relaxed shape: 0.41 eV

| atom | x (Å) | y (Å) | z (Å) | Fx (eV/Å) | Fy (eV/Å) | Fz (eV/Å) |
| --- | --- | --- | --- | --- | --- | --- |
| C1 | 2.39 | -1.06 | 3.64 | 0.24 | -0.22 | -1.87 |
| C2 | 2.01 | -0.92 | 2.33 | -0.23 | 0.03 | 2.59 |
| C3 | 2.84 | -1.48 | 1.27 | 0.27 | 1.13 | -2.62 |
| C4 | 0.73 | -0.26 | 2.05 | 0.50 | 0.20 | 1.43 |
| C5 | 0.28 | -0.08 | 0.81 | -2.00 | 0.62 | -1.02 |
| C6 | -1.02 | 0.57 | 0.53 | 0.22 | 0.34 | 1.82 |
| C7 | -1.61 | 0.83 | -0.66 | -0.38 | 0.38 | 1.42 |
| C8 | -1.05 | 0.47 | -1.91 | -0.64 | -0.20 | -0.75 |
| C9 | -1.62 | 0.66 | -3.11 | 1.37 | -0.24 | -0.82 |
| C10 | -2.87 | 1.36 | -3.32 | -1.48 | 0.18 | -2.37 |
| F11 | -3.75 | 0.54 | -4.06 | 0.85 | 0.65 | 0.80 |
| F12 | -2.69 | 2.48 | -4.13 | 0.08 | -0.73 | 0.68 |
| H13 | 3.31 | -1.57 | 3.90 | -0.07 | 0.07 | -0.02 |
| H14 | 1.79 | -0.68 | 4.42 | -0.57 | 0.37 | 0.77 |
| H15 | 3.74 | -1.96 | 1.60 | 0.43 | -0.14 | 0.49 |
| H16 | 2.31 | -2.20 | 0.66 | -0.21 | -0.22 | 0.03 |
| H17 | 3.14 | -0.68 | 0.51 | -0.28 | -0.89 | 1.05 |
| H18 | 0.16 | 0.14 | 2.92 | 0.58 | -0.50 | -0.93 |
| H19 | 0.82 | -0.47 | -0.02 | 0.40 | -0.16 | -0.35 |
| H20 | -1.55 | 0.94 | 1.47 | 0.63 | -0.53 | -1.26 |
| H21 | -2.56 | 1.36 | -0.59 | 0.25 | -0.19 | -0.27 |
| H22 | -0.15 | -0.09 | -1.88 | 0.85 | -0.30 | -0.03 |
| H23 | -1.09 | 0.36 | -4.02 | -0.47 | 0.09 | 0.58 |
| H24 | -3.41 | 1.68 | -2.46 | -0.33 | 0.23 | 0.67 |

C=C(O)CO/C=C\CF

Energy above the relaxed shape: 0.27 eV

| atom | x (Å) | y (Å) | z (Å) | Fx (eV/Å) | Fy (eV/Å) | Fz (eV/Å) |
| --- | --- | --- | --- | --- | --- | --- |
| C1 | -0.37 | -1.51 | 2.74 | -0.35 | 1.66 | 2.81 |
| C2 | 0.12 | -1.45 | 1.55 | 1.46 | -0.05 | -2.40 |
| O3 | -0.07 | -2.47 | 0.65 | 0.20 | 0.46 | -1.01 |
| C4 | 1.05 | -0.37 | 1.05 | -1.85 | 0.91 | -0.44 |
| O5 | 0.66 | 0.06 | -0.30 | 0.85 | -0.61 | 0.29 |
| C6 | -0.52 | 0.73 | -0.41 | 0.61 | -1.87 | 3.64 |
| C7 | -0.85 | 1.38 | -1.46 | -1.49 | 1.88 | -2.55 |
| C8 | 0.01 | 1.50 | -2.67 | 0.42 | 0.18 | -0.20 |
| F9 | 0.25 | 2.86 | -2.96 | -0.28 | -0.45 | 0.02 |
| H10 | -0.18 | -0.67 | 3.46 | -0.18 | -1.04 | -0.87 |
| H11 | -0.95 | -2.33 | 3.08 | -0.38 | -0.55 | 0.17 |
| H12 | 0.17 | -2.15 | -0.25 | -0.26 | -0.30 | 1.10 |
| H13 | 1.01 | 0.50 | 1.71 | 0.05 | -0.11 | 0.06 |
| H14 | 2.05 | -0.70 | 0.95 | 0.74 | -0.41 | -0.14 |
| H15 | -1.15 | 0.61 | 0.50 | 0.06 | 0.30 | -0.63 |
| H16 | -1.84 | 1.86 | -1.47 | 0.65 | -0.27 | -0.10 |
| H17 | -0.47 | 1.05 | -3.56 | 0.26 | 0.29 | 0.35 |
| H18 | 1.00 | 1.05 | -2.51 | -0.52 | 0.01 | -0.08 |

N#C[C@H](Cl)C[N+](=O)[O-]

Energy above the relaxed shape: 2.02 eV

| atom | x (Å) | y (Å) | z (Å) | Fx (eV/Å) | Fy (eV/Å) | Fz (eV/Å) |
| --- | --- | --- | --- | --- | --- | --- |
| N1 | 1.83 | 1.60 | -1.88 | 1.90 | 3.59 | -1.83 |
| C2 | 1.44 | 0.67 | -1.37 | -2.79 | -5.15 | 1.63 |
| C3 | 0.53 | -0.43 | -0.80 | 2.42 | 5.24 | 2.66 |
| Cl4 | -0.43 | -1.20 | -1.90 | -1.22 | -1.14 | -1.31 |
| C5 | -0.19 | 0.46 | 0.26 | -5.18 | -3.62 | -2.47 |
| N6 | -0.90 | -0.57 | 1.24 | -8.57 | 7.00 | -1.74 |
| O7 | -0.39 | -1.47 | 1.66 | 5.12 | -6.55 | 2.41 |
| O8 | -2.15 | -0.28 | 1.60 | 3.37 | 0.09 | -1.59 |
| H9 | 1.04 | -0.97 | -0.05 | 1.23 | -1.92 | -0.27 |
| H10 | 0.27 | 0.92 | 1.00 | 3.27 | 2.56 | 2.32 |
| H11 | -1.03 | 1.04 | -0.15 | 0.45 | -0.09 | 0.18 |

CC(=O)C[C@H]1O[C@@H]1B(O)O

Energy above the relaxed shape: 2.08 eV

| atom | x (Å) | y (Å) | z (Å) | Fx (eV/Å) | Fy (eV/Å) | Fz (eV/Å) |
| --- | --- | --- | --- | --- | --- | --- |
| C1 | 2.06 | 1.69 | -1.53 | -0.35 | -0.87 | 5.21 |
| C2 | 1.18 | 0.56 | -1.91 | 2.90 | -0.85 | -3.85 |
| O3 | 1.60 | -0.24 | -2.79 | -1.21 | 1.06 | 2.09 |
| C4 | -0.15 | 0.48 | -1.37 | -2.92 | 2.30 | 1.35 |
| C5 | -0.23 | -0.42 | -0.21 | -0.51 | 2.08 | 4.68 |
| O6 | 0.28 | 0.24 | 1.11 | -0.58 | -0.74 | -1.71 |
| C7 | -1.14 | -0.05 | 1.08 | 3.34 | -0.33 | -3.81 |
| B8 | -1.42 | -1.27 | 1.85 | -3.47 | -3.91 | 5.24 |
| O9 | -0.53 | -1.99 | 2.61 | 2.05 | 1.21 | -1.44 |
| O10 | -2.72 | -1.68 | 2.27 | 0.15 | 1.77 | -2.21 |
| H11 | 2.17 | 1.61 | -0.27 | -0.64 | 0.47 | -3.17 |
| H12 | 3.05 | 1.58 | -1.82 | 1.40 | -0.15 | -1.10 |
| H13 | 1.63 | 2.64 | -1.74 | -0.33 | 0.79 | -0.15 |
| H14 | -0.61 | 1.54 | -1.11 | 1.29 | -1.87 | -0.07 |
| H15 | -0.87 | 0.14 | -2.07 | -0.33 | -0.69 | -1.20 |
| H16 | 0.18 | -1.40 | -0.29 | -0.05 | -0.49 | -0.08 |
| H17 | -1.74 | 0.79 | 0.92 | -0.97 | 0.96 | -0.07 |
| H18 | 0.35 | -1.57 | 2.48 | -0.61 | -0.63 | 0.26 |
| H19 | -2.93 | -2.46 | 2.77 | 0.86 | -0.10 | 0.04 |

CS(=O)(=O)C(=O)COc1ccccc1

Energy above the relaxed shape: 2.63 eV

| atom | x (Å) | y (Å) | z (Å) | Fx (eV/Å) | Fy (eV/Å) | Fz (eV/Å) |
| --- | --- | --- | --- | --- | --- | --- |
| C1 | 0.38 | -0.89 | 3.85 | 1.95 | 0.77 | 0.50 |
| S2 | -0.33 | -1.41 | 2.41 | -14.83 | 3.39 | 7.64 |
| O3 | -1.90 | -1.85 | 2.97 | 5.74 | 2.28 | -2.20 |
| O4 | 0.18 | -2.41 | 1.73 | 6.05 | -7.79 | -5.87 |
| C5 | -0.79 | 0.01 | 1.45 | 1.16 | 0.43 | -0.58 |
| O6 | -0.19 | 1.01 | 1.71 | -0.20 | 1.00 | 0.08 |
| C7 | -1.74 | -0.21 | 0.29 | -0.47 | -0.25 | 0.25 |
| O8 | -1.61 | 0.77 | -0.69 | 0.17 | -0.02 | 0.09 |
| C9 | -0.47 | 0.74 | -1.46 | -0.04 | 0.02 | 0.02 |
| C10 | 0.52 | -0.23 | -1.36 | 0.00 | 0.02 | 0.01 |
| C11 | 1.62 | -0.17 | -2.20 | 0.03 | -0.01 | 0.00 |
| C12 | 1.74 | 0.85 | -3.14 | -0.01 | 0.02 | -0.03 |
| C13 | 0.75 | 1.82 | -3.23 | -0.02 | -0.04 | 0.04 |
| C14 | -0.36 | 1.77 | -2.39 | 0.03 | 0.02 | -0.03 |
| H15 | -0.18 | -0.12 | 4.37 | -0.17 | -0.07 | -0.37 |
| H16 | 0.52 | -1.76 | 4.49 | -0.09 | -0.10 | -0.24 |
| H17 | 1.32 | -0.52 | 3.47 | 0.64 | 0.35 | 0.72 |
| H18 | -1.60 | -1.22 | -0.10 | -0.02 | 0.02 | 0.03 |
| H19 | -2.75 | -0.14 | 0.69 | 0.06 | -0.04 | -0.03 |
| H20 | 0.46 | -1.04 | -0.64 | -0.01 | 0.00 | -0.03 |
| H21 | 2.39 | -0.93 | -2.12 | 0.00 | 0.00 | 0.00 |
| H22 | 2.61 | 0.89 | -3.79 | -0.01 | 0.00 | 0.01 |
| H23 | 0.83 | 2.62 | -3.95 | 0.01 | 0.02 | -0.02 |
| H24 | -1.14 | 2.51 | -2.44 | 0.00 | -0.01 | 0.01 |